Geometry, calculated (gas phase, Å, at the energy minimum):

**O=S1(=O)CCC=C1C(F)(F)F, C5H5F3O2S**

Rotational constants (GHz): 1.576, 0.846, 0.697

16
C5H5F3O2S
F 1.3265 0.0703 2.7643
H 0.3996 -1.9875 -1.3702
H -0.8120 -0.2912 -2.5740
O 1.0668 1.3709 -1.5799
F -0.0133 1.7242 2.4398
C -0.3999 -1.5274 -0.7879
H -2.0264 -0.1602 -1.2728
S -0.1179 1.1152 -0.8194
O -1.0293 2.1766 -0.5313
C 0.8988 0.9506 1.8536
F 1.9293 1.7237 1.5168
C 0.3342 0.2477 0.6616
H -1.1674 -2.2838 -0.6371
C -0.9729 -0.3024 -1.5001
H 0.4257 -1.7643 1.3067
C 0.1580 -1.0623 0.5299

**O=C=C(CO)CCF, C5H7FO2**

Rotational constants (GHz): 2.852, 1.434, 1.065

15
C5H7FO2
H 1.4242 -1.0930 -1.0666
O -0.1451 -1.3848 2.9023
H 1.6185 1.1546 -0.6449
F -0.1402 1.5628 -1.4436
H -2.0189 -0.5155 0.2928
C -1.1079 -0.2603 -0.2518
H -1.1357 -0.8171 -1.1917
C -0.0300 -1.0408 1.7968
O 2.1348 0.5790 -0.0744
H 2.1459 -1.3341 0.5233
C 0.1072 -0.6760 0.5401
H -1.0635 1.8269 0.3224
H -2.1075 1.4644 -1.0791
C -1.1775 1.2157 -0.5708
C 1.4957 -0.6818 -0.0549

**CCOc1csc(/N=N\c2csc(N)n2)c1NN, C9H12N6OS2**

Rotational constants (GHz): 0.621, 0.207, 0.173

30
C9H12N6OS2
C 0.8280 -2.9086 2.9075
H 1.3707 2.5671 -2.2028
O -0.6049 0.8178 -2.9150
H 1.2473 0.5886 -3.7929
H 0.7113 -3.9374 2.6181
C -1.2917 -0.2122 -0.8863
N -1.6645 -1.4488 1.1314
C -0.0413 -1.8791 2.7373
S 0.9599 -0.7871 0.2857
N -3.6847 -0.0687 -0.4127
H 2.8302 0.1199 5.0468
H -3.4472 0.5023 0.3945
C -0.2391 0.2336 -1.7471
N 0.3420 -0.6546 3.2430
N 2.2156 0.3265 4.2782
S 2.2571 -2.3233 3.6733
C 1.5277 -0.7486 3.7618
H 1.7513 3.0314 -3.8637
H 0.1584 3.3906 -3.1874
C 0.9646 2.6601 -3.2077
C 0.4512 1.3330 -3.7240
H -3.7714 -1.0086 -0.0490
H 1.9535 0.2274 -1.6898
N -1.3563 -2.0181 2.2144
H -2.7109 0.5280 -2.0897
N -2.5843 -0.0705 -1.2923
C -0.7987 -0.8008 0.2770
H 0.0116 1.4470 -4.7117
H 1.6122 1.1138 4.4537
C 1.0024 -0.0208 -1.2506

**COc1cccc(/C=C/SC)c1, C10H12OS**

Rotational constants (GHz): 2.674, 0.286, 0.264

24
C10H12OS
H 3.3235 2.8393 -3.3047
H 1.8055 3.1930 -0.0859
H 0.3645 2.5998 1.8115
C 0.4869 0.2840 -1.2530
H 2.1944 3.7387 -2.2692
C 1.2233 2.2859 -0.1239
H -1.0042 0.5657 1.7772
S -2.7285 -3.3071 0.5686
C -0.3612 0.7915 0.9391
O 2.0045 1.6733 -2.3453
H -3.1479 -4.9516 2.2063
H 3.5351 2.8200 -1.5406
C -0.3194 -0.0631 -0.1740
C 1.2569 1.4477 -1.2322
C 2.8053 2.8383 -2.3518
H -1.1179 -1.7892 -1.2229
H 0.5354 -0.3482 -2.1295
C -2.5013 -4.0782 2.1813
C -1.7199 -1.8980 0.7731
H -2.7991 -3.3962 2.9745
H -1.6860 -1.4868 1.7754
H -1.4700 -4.3902 2.3220
C 0.4044 1.9420 0.9544
C -1.0842 -1.3104 -0.2504